Calculated reaction enthalpies from bond strengths (gas phase, 298.15 K, bond dissociation enthalpies in kJ/mol, ±3 kJ/mol)

COC(=O)c1cc2cccc(OC(C)=O)c2[nH]1 + OO (hydrogen peroxide) -> COO (methyl hydroperoxide) + CC(=O)Oc1cccc2cc(C(=O)O)[nH]c12; broken O-C in COC(=O)c1cc2cccc(OC(C)=O)c2[nH]1 423, O-O in OO (hydrogen peroxide) 210; formed O-O in COO (methyl hydroperoxide) 184, C-O in CC(=O)Oc1cccc2cc(C(=O)O)[nH]c12 460; ΔH 633 - 644 = -11 kJ/mol